Enthalpies of isomers, computed (isolated molecules, 298.15 K)

C15H16N2O2S (±4 kJ/mol):

isomer                                 relative enthalpy (kJ/mol)
c1cc2c(c(CN[C@@H]3COc4ncsc4C3)c1)OCC2  95.3
O=C(Cn1ccnc1)[C@@H]1CCOc2ccccc2CS1     91.6
O=S(=O)(Nc1cccc2c1CCNC2)c1ccccc1       41.5
O=S(=O)(Nc1ccccn1)c1ccc2c(c1)CCCC2     0.0

C8H8O3 (±0.9 kJ/mol):

isomer                   relative enthalpy (kJ/mol)
C#CCC(=O)/C=C(/O)C(C)=O  36.8
C#CCC(=O)/C=C(\O)C(C)=O  0.0

C17H15N3 (±4 kJ/mol):

isomer                             relative enthalpy (kJ/mol)
C#Cc1nc(C=C)nc(CC)c1/C=C/c1ccccn1  285.3
CC(C)(C#Cc1cccc2ccccc12)n1nccn1    231.4
c1ccc2c(Nc3ccnc4c3CCC4)ccnc2c1     0.0

C10H18 (±0.8 kJ/mol):

isomer               relative enthalpy (kJ/mol)
C/C(=C/C1CCC1)C(C)C  0.9
C/C(=C\C1CCC1)C(C)C  0.0

C8H10N2O2 (±0.9 kJ/mol):

isomer                             relative enthalpy (kJ/mol)
NC(=O)[C@H]1C=C[C@H](C(N)=O)C=C1   11.7
NC(=O)[C@H]1C=C[C@@H](C(N)=O)C=C1  0.0

C10H11NO2 (±1 kJ/mol):

isomer                            relative enthalpy (kJ/mol)
C[C@@H](O)[C@@H](O)c1ccc(C#N)cc1  1.4
C[C@@H](O)[C@H](O)c1ccc(C#N)cc1   0.0

C7H10F2O2 (±0.9 kJ/mol):

isomer                      relative enthalpy (kJ/mol)
CC(=O)C[C@@H](O)/C=C\C(F)F  7.6
CC(=O)C[C@@H](O)/C=C/C(F)F  0.0

C10H17N3O2 (±1 kJ/mol):

isomer                                      relative enthalpy (kJ/mol)
NC(=O)N1[C@@H](/C=N/O)C[C@H]2CCCC[C@@H]21   12.5
NC(=O)N1[C@@H](/C=N\O)C[C@@H]2CCCC[C@@H]21  4.3
NC(=O)N1[C@@H]2CCCC[C@@H]2C[C@@H]1/C=N\O    3.8
NC(=O)N1[C@@H](/C=N/O)C[C@@H]2CCCC[C@@H]21  0.0